Enthalpies of homolysis, computed (gas phase, 298.15 K, some bonds left out, ±3 kJ/mol)

CP(C)COc1ccco1

| bond | radicals formed | enthalpy of homolysis (kJ/mol) |
| --- | --- | --- |
| C-O | [CH2]P(C)C + [O]c1ccco1 | 171 |
| C-P | C[P]C + [CH2]Oc1ccco1 | 297 |
| C-P | [CH3] + C[P]COc1ccco1 | 317 |
| C-H | CP(C)[CH]Oc1ccco1 + [H] | 397 |
| C-H | [CH2]P(C)COc1ccco1 + [H] | 413 |
| C-O | CP(C)C[O] + [c]1ccco1 | 424 |
| C-H | CP(C)COc1c[c]co1 + [H] | 500 |
| C-H | CP(C)COc1cc[c]o1 + [H] | 505 |
| C-H | CP(C)COc1[c]cco1 + [H] | 506 |

CP(C)COc1onnc1C#N

| bond | radicals formed | enthalpy of homolysis (kJ/mol) |
| --- | --- | --- |
| C-O | [CH2]P(C)C + N#Cc1nnoc1[O] | 246 |
| C-P | C[P]C + [CH2]Oc1onnc1C#N | 309 |
| C-P | [CH3] + C[P]COc1onnc1C#N | 314 |
| C-H | CP(C)[CH]Oc1onnc1C#N + [H] | 404 |
| C-H | [CH2]P(C)COc1onnc1C#N + [H] | 416 |
| C-C | CP(C)COc1[c]nno1 + [C]#N | 583 |

CP(C)C[Si](C)(C)C(F)(OC#N)C(F)C(F)(F)c1nnns1

| bond | radicals formed | enthalpy of homolysis (kJ/mol) |
| --- | --- | --- |
| C-O | CP(C)C[Si](C)(C)[C](F)C(F)C(F)(F)c1nnns1 + N#C[O] | 250 |
| C-P | C[P]C + [CH2][Si](C)(C)C(F)(OC#N)C(F)C(F)(F)c1nnns1 | 309 |
| C-P | [CH3] + C[P]C[Si](C)(C)C(F)(OC#N)C(F)C(F)(F)c1nnns1 | 309 |
| C-C | CP(C)C[Si](C)(C)C(F)([CH]F)OC#N + F[C](F)c1nnns1 | 350 |
| C-C | CP(C)C[Si](C)(C)[C](F)OC#N + F[CH]C(F)(F)c1nnns1 | 356 |
| C-Si | [CH2]P(C)C + C[Si](C)C(F)(OC#N)C(F)C(F)(F)c1nnns1 | 373 |
| C-O | CP(C)C[Si](C)(C)C([O])(F)C(F)C(F)(F)c1nnns1 + [C]#N | 379 |
| C-H | CP(C)[CH][Si](C)(C)C(F)(OC#N)C(F)C(F)(F)c1nnns1 + [H] | 385 |
| C-Si | C[Si](C)CP(C)C + N#CO[C](F)C(F)C(F)(F)c1nnns1 | 385 |
| C-Si | C[Si](CP(C)C)C(F)(OC#N)C(F)C(F)(F)c1nnns1 + [CH3] | 394 |
| C-H | [CH2]P(C)C[Si](C)(C)C(F)(OC#N)C(F)C(F)(F)c1nnns1 + [H] | 411 |
| C-H | CP(C)C[Si](C)(C)C(F)(OC#N)[C](F)C(F)(F)c1nnns1 + [H] | 416 |
| C-H | [CH2][Si](C)(CP(C)C)C(F)(OC#N)C(F)C(F)(F)c1nnns1 + [H] | 423 |
| C-C | CP(C)C[Si](C)(C)C(F)(OC#N)C(F)[C](F)F + [c]1nnns1 | 439 |
| C-F | CP(C)C[Si](C)(C)[C](OC#N)C(F)C(F)(F)c1nnns1 + [F] | 441 |
| C-F | CP(C)C[Si](C)(C)C(F)(OC#N)C(F)[C](F)c1nnns1 + [F] | 441 |
| C-F | CP(C)C[Si](C)(C)C(F)([CH]C(F)(F)c1nnns1)OC#N + [F] | 455 |

CP(C)Cc1cc(S)c(C(=O)OC(F)(F)F)cc1C=NO

| bond | radicals formed | enthalpy of homolysis (kJ/mol) |
| --- | --- | --- |
| C-P | C[P]C + [CH2]c1cc(S)c(C(=O)OC(F)(F)F)cc1C=NO | 262 |
| N-O | CP(C)Cc1cc(S)c(C(=O)OC(F)(F)F)cc1C=[N] + [OH] | 263 |
| C-P | [CH3] + C[P]Cc1cc(S)c(C(=O)OC(F)(F)F)cc1C=NO | 315 |
| O-H | CP(C)Cc1cc(S)c(C(=O)OC(F)(F)F)cc1C=N[O] + [H] | 347 |
| S-H | CP(C)Cc1cc([S])c(C(=O)OC(F)(F)F)cc1C=NO + [H] | 355 |
| C-H | CP(C)[CH]c1cc(S)c(C(=O)OC(F)(F)F)cc1C=NO + [H] | 367 |
| C-S | CP(C)Cc1c[c]c(C(=O)OC(F)(F)F)cc1C=NO + [SH] | 369 |
| C-H | [CH2]P(C)Cc1cc(S)c(C(=O)OC(F)(F)F)cc1C=NO + [H] | 411 |
| C-O | CP(C)Cc1cc(S)c(C([O])=O)cc1C=NO + F[C](F)F | 411 |
| C-C | [CH2]P(C)C + O=C(OC(F)(F)F)c1cc(C=NO)[c]cc1S | 417 |
| C-H | CP(C)Cc1cc(S)c(C(=O)OC(F)(F)F)cc1[C]=NO + [H] | 426 |
| C-O | CP(C)Cc1cc(S)c([C]=O)cc1C=NO + [O]C(F)(F)F | 427 |
| C-C | CP(C)Cc1cc(S)[c]cc1C=NO + O=[C]OC(F)(F)F | 449 |
| C-C | CP(C)Cc1[c]cc(C(=O)OC(F)(F)F)c(S)c1 + [CH]=NO | 466 |
| C-H | CP(C)Cc1[c]c(S)c(C(=O)OC(F)(F)F)cc1C=NO + [H] | 474 |
| C-H | CP(C)Cc1cc(S)c(C(=O)OC(F)(F)F)[c]c1C=NO + [H] | 475 |
| C-F | CP(C)Cc1cc(S)c(C(=O)O[C](F)F)cc1C=NO + [F] | 531 |

CP(C)N(C(=O)C1CCCCCC1)c1ccccn1

| bond | radicals formed | enthalpy of homolysis (kJ/mol) |
| --- | --- | --- |
| C-P | [CH3] + C[P]N(C(=O)C1CCCCCC1)c1ccccn1 | 304 |
| C-N | CP(C)[N]c1ccccn1 + O=[C]C1CCCCCC1 | 311 |
| N-P | C[P]C + O=C([N]c1ccccn1)C1CCCCCC1 | 316 |
| C-C | CP(C)N([C]=O)c1ccccn1 + [CH]1CCCCCC1 | 336 |
| C-N | CP(C)[N]C(=O)C1CCCCCC1 + [c]1ccccn1 | 360 |
| C-H | CP(C)N(C(=O)[C]1CCCCCC1)c1ccccn1 + [H] | 377 |
| C-H | CP(C)N(C(=O)C1C[CH]CCCC1)c1ccccn1 + [H] | 401 |
| C-H | CP(C)N(C(=O)C1CC[CH]CCC1)c1ccccn1 + [H] | 401 |
| C-H | CP(C)N(C(=O)C1[CH]CCCCC1)c1ccccn1 + [H] | 409 |
| C-H | [CH2]P(C)N(C(=O)C1CCCCCC1)c1ccccn1 + [H] | 410 |
| C-H | CP(C)N(C(=O)C1CCCCCC1)c1ccc[c]n1 + [H] | 450 |
| C-H | CP(C)N(C(=O)C1CCCCCC1)c1c[c]ccn1 + [H] | 470 |
| C-H | CP(C)N(C(=O)C1CCCCCC1)c1[c]cccn1 + [H] | 473 |
| C-H | CP(C)N(C(=O)C1CCCCCC1)c1cc[c]cn1 + [H] | 477 |

CP(C)N(C(=O)C1Oc2nnoc2C1(S)C=NO)c1nnsn1

| bond | radicals formed | enthalpy of homolysis (kJ/mol) |
| --- | --- | --- |
| C-S | CP(C)N(C(=O)C1Oc2nnoc2[C]1C=NO)c1nnsn1 + [SH] | 201 |
| N-O | CP(C)N(C(=O)C1Oc2nnoc2C1(S)C=[N])c1nnsn1 + [OH] | 270 |
| C-C | CP(C)N(C(=O)C1Oc2nnoc2[C]1S)c1nnsn1 + [CH]=NO | 301 |
| C-P | [CH3] + C[P]N(C(=O)C1Oc2nnoc2C1(S)C=NO)c1nnsn1 | 315 |
| C-N | CP(C)[N]c1nnsn1 + O=[C]C1Oc2nnoc2C1(S)C=NO | 322 |
| N-P | C[P]C + O=C([N]c1nnsn1)C1Oc2nnoc2C1(S)C=NO | 333 |
| C-C | CP(C)N([C]=O)c1nnsn1 + ON=CC1(S)[CH]Oc2nnoc21 | 336 |
| O-H | CP(C)N(C(=O)C1Oc2nnoc2C1(S)C=N[O])c1nnsn1 + [H] | 353 |
| C-H | CP(C)N(C(=O)[C]1Oc2nnoc2C1(S)C=NO)c1nnsn1 + [H] | 370 |
| S-H | CP(C)N(C(=O)C1Oc2nnoc2C1([S])C=NO)c1nnsn1 + [H] | 370 |
| C-N | CP(C)[N]C(=O)C1Oc2nnoc2C1(S)C=NO + [c]1nnsn1 | 387 |
| C-H | [CH2]P(C)N(C(=O)C1Oc2nnoc2C1(S)C=NO)c1nnsn1 + [H] | 418 |
| C-H | CP(C)N(C(=O)C1Oc2nnoc2C1(S)[C]=NO)c1nnsn1 + [H] | 449 |

CP(C)N(C(=O)c1cccc(N)c1)c1nncc2[nH]nnc12

| bond | radicals formed | enthalpy of homolysis (kJ/mol) |
| --- | --- | --- |
| C-N | CP(C)[N]c1nncc2[nH]nnc12 + Nc1cccc([C]=O)c1 | 301 |
| C-P | [CH3] + C[P]N(C(=O)c1cccc(N)c1)c1nncc2[nH]nnc12 | 307 |
| N-P | C[P]C + Nc1cccc(C(=O)[N]c2nncc3[nH]nnc23)c1 | 318 |
| C-N | CP(C)[N]C(=O)c1cccc(N)c1 + [c]1nncc2[nH]nnc12 | 357 |
| N-H | CP(C)N(C(=O)c1cccc([NH])c1)c1nncc2[nH]nnc12 + [H] | 384 |
| C-C | CP(C)N([C]=O)c1nncc2[nH]nnc12 + Nc1c[c]ccc1 | 411 |
| C-H | [CH2]P(C)N(C(=O)c1cccc(N)c1)c1nncc2[nH]nnc12 + [H] | 414 |
| N-H | CP(C)N(C(=O)c1cccc(N)c1)c1nncc2c1N=N[N]2 + [H] | 431 |
| C-N | CP(C)N(C(=O)c1c[c]ccc1)c1nncc2[nH]nnc12 + [NH2] | 438 |
| C-H | CP(C)N(C(=O)c1cccc(N)c1)c1nn[c]c2[nH]nnc12 + [H] | 454 |
| C-H | CP(C)N(C(=O)c1c[c]cc(N)c1)c1nncc2[nH]nnc12 + [H] | 471 |
| C-H | CP(C)N(C(=O)c1[c]c(N)ccc1)c1nncc2[nH]nnc12 + [H] | 474 |
| C-H | CP(C)N(C(=O)c1cc[c]c(N)c1)c1nncc2[nH]nnc12 + [H] | 474 |
| C-H | CP(C)N(C(=O)c1[c]ccc(N)c1)c1nncc2[nH]nnc12 + [H] | 475 |